Electron affinities of radicals (computed, gas phase, 298.15 K, from a machine-learned potential, ±2 kJ/mol):

| radical | anion | electron affinity (kJ/mol) |
| --- | --- | --- |
| [C]#CCC1OC1F | [C-]#CCC1OC1F | 315 |
| C=C(C)C1O[C]1C(=O)OC | C=C(C)C1O[C-]1C(=O)OC | 155 |
| [CH2]C(=O)C1OC1C#N | [CH2-]C(=O)C1OC1C#N | 248 |
| CC(=O)[C]1OC1C#N | CC(=O)[C-]1OC1C#N | 218 |
| CC(=O)C1O[C]1C#N | CC(=O)C1O[C-]1C#N | 232 |
| CC(=O)[C]1OC1C(=O)O | CC(=O)[C-]1OC1C(=O)O | 230 |
| CC(=O)C1O[C]1C(=O)O | CC(=O)C1O[C-]1C(=O)O | 214 |
| CC(=O)C1OC1C([O])=O | CC(=O)C1OC1C(=O)[O-] | 393 |
| [CH2]C(=O)C1OC1C(F)(F)F | [CH2-]C(=O)C1OC1C(F)(F)F | 242 |
| CC(=O)[C]1OC1C(F)(F)F | CC(=O)[C-]1OC1C(F)(F)F | 202 |
| [CH2]C(=O)C1OC1O | [CH2-]C(=O)C1OC1O | 257 |
| CC(=O)[C]1OC1O | CC(=O)[C-]1OC1O | 171 |
| [CH2]C(=O)CC1OC1C1CO1 | [CH2-]C(=O)CC1OC1C1CO1 | 220 |
| CC(=O)[CH]C1OC1C1CO1 | CC(=O)[CH-]C1OC1C1CO1 | 212 |
| [CH2]C(=O)CC1OC1c1ccco1 | [CH2-]C(=O)CC1OC1c1ccco1 | 206 |
| CC(=O)[CH]C1OC1c1ccco1 | CC(=O)[CH-]C1OC1c1ccco1 | 216 |